Computed enthalpies of isomers of C5H7FN2O2 (isolated molecules, 298.15 K, ±0.8 kJ/mol):

| isomer | relative enthalpy (kJ/mol) |
| --- | --- |
| NC[C@H]1C(=O)NC(=O)[C@@H]1F | 0.0 |
| NC[C@H]1C(=O)NC(=O)[C@H]1F | 5.0 |